Calculated heats of reaction (isolated molecules, 298.15 K, ±3 kJ/mol)

reaction,type,ΔH (kJ/mol),Gibbs energy of reaction (kJ/mol),log10 K
CC(=O)OC(C)C(N)=O + O ⇌ CC(=O)O + CC(O)C(N)=O,hydrolysis of the C(=O)-O bond,8.2,-0.5,0.1
CC(=O)OC(C)C(N)=O + ClCl ⇌ CC(OC(=O)CCl)C(N)=O + Cl,chlorination of a saturated carbon,-98.7,-97.2,17.0
CC(=O)OC(C)C(N)=O + O ⇌ CC(=O)OC(C)C(=O)O + N,hydrolysis of the C(=O)-N bond,10.1,9.6,-1.7
CC(=O)OC(C)C(N)=O + C ⇌ CC + CC(OC=O)C(N)=O,exchange of groups with methane,42.3,39.0,-6.8
CC(=O)OC(C)C(N)=O + ClCl ⇌ CC(=O)OC(C)(Cl)C(N)=O + Cl,chlorination of a saturated carbon,-118.5,-113.7,19.9
CC(=O)OC(C)C1CO1 + O ⇌ CC(=O)OC(C)C(O)CO,opening of the epoxide with water,-107.4,-57.3,10.0
CC(=O)OC(C)C1CO1 + C ⇌ CC + CC(=O)OCC1CO1,exchange of groups with methane,29.8,25.4,-4.4
CC(=O)OC(C)C1CO1 + O ⇌ CC(=O)O + CC(O)C1CO1,hydrolysis of the C(=O)-O bond,8.0,3.9,-0.7
CC(=O)OC(C)C1CO1 + ClCl ⇌ CC(=O)OC(CCl)C1CO1 + Cl,chlorination of a saturated carbon,-111.5,-109.7,19.2
CC(=O)OC(C)C1CO1 + ClCl ⇌ CC(OC(=O)CCl)C1CO1 + Cl,chlorination of a saturated carbon,-93.5,-89.8,15.7